## Computed conformers (gas phase, atoms numbered as in the SMILES, hydrogens last, machine-learned potential, ±0.4 kJ/mol)

### CN(C)CC(=O)c1ccc(C(F)(F)F)cc1

conformer	shape	ΔE (kJ/mol)
1	C1-N2-C4-C5 -65°; N2-C4-C5-O6 123°; C4-C5-C7-C8 177°; C9-C10-C11-F12 49°	0.00
2	C1-N2-C4-C5 -174°; N2-C4-C5-O6 -124°; C4-C5-C7-C8 -176°; C9-C10-C11-F12 123°	0.13
3	C1-N2-C4-C5 -66°; N2-C4-C5-O6 0°; C4-C5-C7-C8 -180°; C9-C10-C11-F12 29°	5.34
4	C1-N2-C4-C5 70°; N2-C4-C5-O6 -1°; C4-C5-C7-C8 177°; C9-C10-C11-F12 88°	6.26
5	C1-N2-C4-C5 -61°; N2-C4-C5-O6 84°; C4-C5-C7-C8 -14°; C9-C10-C11-F12 101°	11.76

### O=C(O)[C@@]1(NCn2cc3cccnc3c2)CCCN1

conformer	shape	ΔE (kJ/mol)
1	O1-C2-O3-H20 177°; O1-C2-C4-N5 -46°; C2-C4-N5-C6 -45°; C4-N5-C6-N7 -71°; N5-C6-N7-C8 -58°; hydrogen bond O3-H···N19 1.85 Å	0.00
2	O1-C2-O3-H20 -5°; O1-C2-C4-N5 146°; C2-C4-N5-C6 -74°; C4-N5-C6-N7 66°; N5-C6-N7-C8 -92°; hydrogen bond N19-H···O1 2.19 Å	0.06
3	O1-C2-O3-H20 177°; O1-C2-C4-N5 -34°; C2-C4-N5-C6 -46°; C4-N5-C6-N7 -65°; N5-C6-N7-C8 109°; hydrogen bond O3-H···N19 1.91 Å	0.37
4	O1-C2-O3-H20 -175°; O1-C2-C4-N5 153°; C2-C4-N5-C6 -78°; C4-N5-C6-N7 161°; N5-C6-N7-C8 -81°; hydrogen bond O3-H···N5 1.95 Å; hydrogen bond N19-H···O1 2.19 Å	9.92
5	O1-C2-O3-H20 1°; O1-C2-C4-N5 142°; C2-C4-N5-C6 -60°; C4-N5-C6-N7 -164°; N5-C6-N7-C8 74°; hydrogen bond N19-H···O1 2.22 Å	16.17

### O=[N+]([O-])C[C@@H](F)c1ccco1

conformer	shape	ΔE (kJ/mol)
1	O1-N2-C4-C5 47°; N2-C4-C5-F6 62°; C4-C5-C7-C8 134°	0.00
2	O1-N2-C4-C5 119°; N2-C4-C5-F6 175°; C4-C5-C7-C8 127°	2.57
3	O1-N2-C4-C5 46°; N2-C4-C5-F6 67°; C4-C5-C7-C8 -116°	3.77
4	O1-N2-C4-C5 119°; N2-C4-C5-F6 174°; C4-C5-C7-C8 -103°	10.81
5	O1-N2-C4-C5 79°; N2-C4-C5-F6 -75°; C4-C5-C7-C8 114°	15.33

### CN(C)[C@@H]1O[C@H]1c1ccco1

conformer	shape	ΔE (kJ/mol)
1	C1-N2-C4-O5 -75°; O5-C6-C7-C8 -131°	0.00
2	C1-N2-C4-O5 177°; O5-C6-C7-C8 -132°	0.87
3	C1-N2-C4-O5 177°; O5-C6-C7-C8 12°	1.38
4	C1-N2-C4-O5 -76°; O5-C6-C7-C8 -63°	10.02

### N#Cc1ccc(Cc2cccc(N)c2)cc1

conformer	shape	ΔE (kJ/mol)
1	C5-C6-C7-C8 125°; C6-C7-C8-C9 122°; C11-C12-N13-H24 -26°	0.00
2	C5-C6-C7-C8 -62°; C6-C7-C8-C9 112°; C11-C12-N13-H24 157°	0.81
3	C5-C6-C7-C8 62°; C6-C7-C8-C9 67°; C11-C12-N13-H24 156°	0.98
4	C5-C6-C7-C8 120°; C6-C7-C8-C9 -46°; C11-C12-N13-H24 -156°	1.17
5	C5-C6-C7-C8 57°; C6-C7-C8-C9 73°; C11-C12-N13-H24 -26°	1.35

### CS[C@@](C#N)(CO)c1c(C(F)(F)[C@@H](O)Cl)nnc(F)c1S

conformer	shape	ΔE (kJ/mol)
1	C1-S2-C3-C4 65°; S2-C3-C6-O7 -54°; C3-C6-O7-H27 -166°; S2-C3-C8-C9 147°; C8-C9-C10-F11 120°; hydrogen bond O14-H···N5 2.03 Å	0.00
2	C1-S2-C3-C4 -43°; S2-C3-C6-O7 -64°; C3-C6-O7-H27 -73°; S2-C3-C8-C9 -37°; C8-C9-C10-F11 98°; hydrogen bond O14-H···N16 1.93 Å	0.16
3	C1-S2-C3-C4 -25°; S2-C3-C6-O7 -43°; C3-C6-O7-H27 69°; S2-C3-C8-C9 118°; C8-C9-C10-F11 82°; hydrogen bond O14-H···N16 1.97 Å	5.18
4	C1-S2-C3-C4 58°; S2-C3-C6-O7 170°; C3-C6-O7-H27 171°; S2-C3-C8-C9 133°; C8-C9-C10-F11 34°	7.64
5	C1-S2-C3-C4 -30°; S2-C3-C6-O7 -65°; C3-C6-O7-H27 -73°; S2-C3-C8-C9 64°; C8-C9-C10-F11 9°	16.63